## Bonds broken and formed (computed, gas phase, 298.15 K, bond dissociation enthalpies in kJ/mol, ±2 kJ/mol)

NCc1ccc(C(=O)O)cc1 + ClCl → Cl + NCc1ccc(C(=O)O)c(Cl)c1
Broken: H-C in NCc1ccc(C(=O)O)cc1 474.9, Cl-Cl in ClCl 242.0
Formed: H-Cl in Cl 431.1, C-Cl in NCc1ccc(C(=O)O)c(Cl)c1 386.4
ΔH = 716.9 - 817.5 = -100.6 kJ/mol